# Reaction energies (computed, gas phase, 298.15 K, from a machine-learned potential, ±0.6 kcal/mol)

reaction	ΔH (kcal/mol)
CC(C)C1CCOC1 + C (methane) -> CC (ethane) + CCC1CCOC1	4.4
CC(C)C1CCOC1 + ClCl (chlorine) -> CC(C)C1COC(Cl)C1 + Cl (hydrogen chloride)	-35.9